Conformers, calculated (isolated molecules, atoms numbered as in the SMILES, hydrogens last, ±0.004 eV)

CS[C@H](O)C(=O)OCCN:

conformer,shape,ΔE (eV)
1,C1-S2-C3-O4 63°; S2-C3-O4-H15 -107°; S2-C3-C5-O6 108°; C3-C5-O7-C8 176°; C5-O7-C8-C9 -95°; hydrogen bond O4-H···O6 2.05 Å,0.000
2,C1-S2-C3-O4 -58°; S2-C3-O4-H15 -93°; S2-C3-C5-O6 107°; C3-C5-O7-C8 -177°; C5-O7-C8-C9 96°; hydrogen bond O4-H···O6 2.12 Å,0.064
3,C1-S2-C3-O4 -59°; S2-C3-O4-H15 -89°; S2-C3-C5-O6 104°; C3-C5-O7-C8 176°; C5-O7-C8-C9 -82°; hydrogen bond O4-H···O6 2.15 Å,0.069
4,C1-S2-C3-O4 -60°; S2-C3-O4-H15 -88°; S2-C3-C5-O6 103°; C3-C5-O7-C8 178°; C5-O7-C8-C9 85°; hydrogen bond O4-H···O6 2.17 Å,0.071
5,C1-S2-C3-O4 -66°; S2-C3-O4-H15 -66°; S2-C3-C5-O6 -95°; C3-C5-O7-C8 -174°; C5-O7-C8-C9 102°,0.099

C=C(C=O)/C=C/C(C)(C)C:

conformer,shape,ΔE (eV)
1,C1-C2-C3-O4 -180°; C1-C2-C5-C6 -177°; C5-C6-C7-C8 -119°,0.000
2,C1-C2-C3-O4 -6°; C1-C2-C5-C6 34°; C5-C6-C7-C8 -122°,0.144